Bond dissociation enthalpy by substituent (computed, isolated molecules, 298.15 K, ±0.5 kcal/mol)

substituent	molecule	product	bond dissociation enthalpy (kcal/mol)
isopropyl	CC(C)CC(=O)C(O)CC(=O)O	CC(C)CC(=O)[CH]CC(=O)O + [OH]	89.0
2-furyl	O=C(O)CC(O)C(=O)Cc1ccco1	O=C(O)C[CH]C(=O)Cc1ccco1 + [OH]	89.7
carboxy	O=C(O)CC(=O)C(O)CC(=O)O	O=C(O)C[CH]C(=O)CC(=O)O + [OH]	90.2
4-methylphenyl	Cc1ccc(CC(=O)C(O)CC(=O)O)cc1	Cc1ccc(CC(=O)[CH]CC(=O)O)cc1 + [OH]	89.3
carboxymethyl	O=C(O)CCC(=O)C(O)CC(=O)O	O=C(O)C[CH]C(=O)CCC(=O)O + [OH]	88.6
H	CC(=O)C(O)CC(=O)O	CC(=O)[CH]CC(=O)O + [OH]	89.4

substituent	molecule	product	bond dissociation enthalpy (kcal/mol)
methoxy	COCNC(=O)NCNC(C)=O	COC[N]C(=O)NCNC(C)=O + [H]	105.8
aminomethyl	CC(=O)NCNC(=O)NCCN	CC(=O)NCNC(=O)[N]CCN + [H]	105.7
bromo	CC(=O)NCNC(=O)NCBr	CC(=O)NCNC(=O)[N]CBr + [H]	105.2
cyclopropyl	CC(=O)NCNC(=O)NCC1CC1	CC(=O)NCNC(=O)[N]CC1CC1 + [H]	103.7
H	CNC(=O)NCNC(C)=O	C[N]C(=O)NCNC(C)=O + [H]	103.0
hydroxymethyl	CC(=O)NCNC(=O)NCCO	CC(=O)NCNC(=O)[N]CCO + [H]	103.3
ethynyl	C#CCNC(=O)NCNC(C)=O	C#CC[N]C(=O)NCNC(C)=O + [H]	104.0
formyl	CC(=O)NCNC(=O)NCC=O	CC(=O)NCNC(=O)[N]CC=O + [H]	106.0
trifluoromethyl	CC(=O)NCNC(=O)NCC(F)(F)F	CC(=O)NCNC(=O)[N]CC(F)(F)F + [H]	104.8
cyano	CC(=O)NCNC(=O)NCC#N	CC(=O)NCNC(=O)[N]CC#N + [H]	104.3
methylsulfonyl	CC(=O)NCNC(=O)NCS(C)(=O)=O	CC(=O)NCNC(=O)[N]CS(C)(=O)=O + [H]	108.1
benzyl	CC(=O)NCNC(=O)NCCc1ccccc1	CC(=O)NCNC(=O)[N]CCc1ccccc1 + [H]	105.0